## Enthalpies of isomers of C18H21NO3S, calculated (gas phase, 298.15 K, machine-learned potential, ±0.04 eV)

isomer	enthalpy above the lowest of these (eV)
C=CC(=O)c1c(C(C)(C)C)c(S(N)(=O)=O)cc2cc(C)ccc12	0.883
Cc1cccc(C(=O)[C@@H]2c3sncc3C[C@@H](CCO)C[C@H]2O)c1	0.000